Conformers (computed, isolated molecules, atoms numbered as in the SMILES, hydrogens last, ±0.4 kJ/mol)

C[C@H]1CC[C@H]2OC[C@@H]2N1

conformer: shape | ΔE (kJ/mol)
1: C1 on C2 axial; O6 on C5 equatorial; C7 on C8 equatorial | 0.0
2: differs in other angles | 2.3
3: differs in other angles | 11.9

C[C@H]1CC[C@@H]2OC[C@H]2N1

1: C1 on C2 equatorial; O6 on C5 equatorial; C7 on C8 equatorial | 0.0
2: differs in other angles | 23.2
3: differs in other angles | 31.8

C[C@H]1CC[C@@H]2OC[C@@H]2N1

conformer: shape; ΔE (kJ/mol)
1: differs in other angles; 0.0
2: differs in other angles; 4.0
3: differs in other angles; 6.8
4: differs in other angles; 11.0

C[C@H]1CC[C@H]2OCC[C@H]2C1

conformer: shape | ΔE (kJ/mol)
1: C1 on C2 equatorial; O6 on C5 axial; C8 on C9 equatorial | 0.0
2: differs in other angles | 18.4